## Calculated proton affinities (isolated molecules, 298.15 K, ±0.02 eV)

### CCCC(CCOC)S(C)(=O)=O

ion formed	atom	proton affinity (eV)
CCCC(CC[OH+]C)S(C)(=O)=O	O	9.418

### CCCC(CCS(C)(=O)=O)OC

ion formed	atom	proton affinity (eV)
CCCC(CCS(C)(=O)=O)[OH+]C	O	9.380

### CCCC(N)CCSC

ion formed	atom	proton affinity (eV)
CCCC([NH3+])CCSC	N	10.044
CCCC(N)CC[SH+]C	S	9.100

### CCCC(S)CCc1ccccc1

ion formed	atom	proton affinity (eV)
CCCC([SH2+])CCc1ccccc1	S	8.843

### CCCC(S)CN(C)C

ion formed	atom	proton affinity (eV)
CCCC(S)C[NH+](C)C	N	10.137

### CCCCC(C=O)CSC

ion formed	atom	proton affinity (eV)
CCCCC(C=O)C[SH+]C	S	8.936
CCCCC(C=[OH+])CSC	O	8.863